## Molecules in contact, computed (gas phase, best geometry found, against the relaxed molecules far apart, machine-learned potential, ±0.4 kJ/mol)

pair               interaction energy (kJ/mol)  closest contact
O=CCCCl with OC=O  -34.4                        O···H 1.77 Å